**Geometry, computed (gas phase, Å, at the energy minimum)**

42
C14H24N2OS
H 2.437 -2.738 -0.750
N 0.268 -1.273 -0.636
H 1.973 -4.171 1.566
H -0.906 -4.419 -0.313
H -0.356 -4.262 2.006
H -0.919 2.471 2.420
H -2.797 1.080 -0.717
H 1.654 -4.312 -0.788
N -0.470 1.604 -2.051
O -1.728 -0.897 -1.603
H 1.441 1.059 -0.297
C -1.995 1.441 -0.077
H 1.736 3.096 -1.782
H 1.078 -0.867 -0.207
H -2.076 2.523 0.016
C -0.085 -3.386 1.419
H -1.728 -2.895 0.026
H -1.214 1.253 -2.641
C 0.249 -2.710 -0.876
C 1.570 -3.298 -0.397
H -0.404 -2.511 1.983
H -1.267 3.571 -1.748
C 0.719 2.999 0.111
H 0.914 4.592 -1.334
C -0.750 -0.474 -1.002
C 0.540 1.477 0.166
H 0.560 -0.089 1.679
S -2.264 0.691 1.544
H -0.804 0.993 3.365
H -0.123 3.497 0.600
H 1.610 3.263 0.685
H -0.258 3.325 -3.170
H 0.044 -2.887 -1.931
H 1.329 1.419 2.156
C 1.438 -3.326 1.137
H 1.872 -2.427 1.577
C -0.372 3.055 -2.121
C -0.653 1.037 -0.708
C -0.808 1.389 2.350
C 0.835 3.504 -1.320
C 0.472 0.997 1.624
C -0.764 -3.396 0.040
SMILES: O=C(NC1CCCC1)[C@@]12CSCC[C@@H]1CCCN2

42
C14H24N2OS
H 0.278 0.564 -3.942
S 2.686 1.167 2.074
C -0.508 1.291 -2.074
C 3.924 1.020 0.765
H 1.754 2.928 0.746
H -2.303 -0.667 3.312
C 1.765 0.285 -2.389
C 0.984 1.131 -0.141
H -0.980 0.329 -1.851
H 1.023 2.052 -3.371
H 4.769 0.502 1.216
H 0.548 2.102 1.743
C 1.402 1.948 1.085
H 1.437 -0.735 -2.179
C 0.376 -0.211 0.324
C -2.700 -0.880 2.322
H -1.741 -2.429 -0.508
C -3.641 -2.097 2.290
C -1.610 -1.223 1.313
C -2.391 -1.905 0.191
H -0.910 -1.942 1.741
H -3.442 -2.758 3.132
H -2.865 -3.781 1.142
H 4.256 2.024 0.487
H -3.226 0.014 1.976
H 3.143 -0.752 -0.171
C 3.402 0.268 -0.448
C -3.350 -2.824 0.950
H 2.626 0.218 -3.057
H -4.682 -1.792 2.366
H -1.276 1.931 -2.507
H -1.301 0.810 0.749
H -2.945 -1.140 -0.360
H 0.229 2.831 -0.962
C 2.191 0.949 -1.083
H 2.496 1.979 -1.329
H 4.197 0.226 -1.200
H -4.257 -3.033 0.386
O 0.935 -1.288 0.201
C 0.642 1.077 -3.050
N -0.099 1.885 -0.797
N -0.837 -0.072 0.910
SMILES: O=C(NC1CCCC1)[C@@]12CSCC[C@H]1CCCN2

18
C5H10O2S
H -1.856 -1.928 -0.501
C -1.285 -0.184 0.537
C 0.141 -2.250 0.175
H 0.876 2.636 -1.285
H 1.408 -0.780 0.140
O 0.708 0.965 -0.075
C -0.954 -1.330 -0.383
C -0.655 1.151 0.239
S -2.305 -0.344 1.788
H -0.635 -0.961 -1.359
O 1.446 -1.737 0.032
H 2.382 1.946 -0.639
H 1.308 2.883 0.424
H -0.773 1.819 1.094
H -0.090 -2.467 1.222
C 1.348 2.180 -0.411
H -1.180 1.590 -0.622
H 0.114 -3.188 -0.377
SMILES: COCC(=S)CCO

25
C12H11NO
C 2.078 2.800 -0.943
C -0.454 -0.928 0.162
C 3.492 1.580 0.722
H 1.708 -0.849 -0.180
C 1.091 1.093 0.618
H 1.666 2.304 -1.823
C -2.727 -1.215 0.916
H 0.183 1.687 0.702
N -5.382 -2.941 -0.586
H 0.044 -1.887 -1.693
C -1.455 -0.697 1.106
H -1.221 -0.125 1.993
C -2.005 -2.213 -1.168
C -0.735 -1.694 -0.967
H 1.363 3.567 -0.642
H -3.505 -1.043 1.645
H 4.376 2.101 0.382
H -2.228 -2.806 -2.043
H 3.591 0.867 1.527
C 0.897 -0.345 0.336
H 3.008 3.288 -1.225
O 1.237 0.117 1.642
C 2.304 1.818 0.167
C -3.005 -1.971 -0.225
C -4.320 -2.507 -0.424
SMILES: C=C(C)[C@@H]1O[C@H]1c1ccc(C#N)cc1

24
C9H13NO
H 2.698 0.703 1.735
H 2.161 0.436 -1.288
H -0.481 2.291 0.629
C -1.881 -1.151 -1.034
H 2.406 1.948 -0.402
H 2.481 -0.837 0.900
C -1.330 -2.218 -0.347
H 0.965 1.729 -1.393
C 1.660 1.221 -0.723
C 1.958 -0.030 1.414
C -0.074 -0.380 0.048
H -0.302 1.369 2.124
O -3.394 -0.023 -2.425
C 0.235 1.764 1.261
H 0.969 2.490 1.612
H -1.305 0.853 -1.171
N -1.104 -0.051 -0.780
H 0.467 -2.298 0.966
C -0.194 -1.733 0.333
H 1.478 -0.440 2.302
H -1.714 -3.224 -0.344
C 0.938 0.637 0.496
C -3.039 -1.058 -1.887
H -3.599 -1.996 -2.027
SMILES: CC(C)(C)c1ccc(C=O)[nH]1

16
C5H4N2O4S
C 0.629 1.378 1.318
S -0.445 1.367 2.638
C 1.007 0.249 -0.876
H 2.196 -1.243 -2.659
C -1.316 0.130 1.830
O 0.470 -0.689 -1.647
O -3.113 -1.299 1.893
H 1.481 2.035 1.266
C 0.245 0.454 0.381
C 1.180 -0.922 -2.872
H 0.627 -1.702 -3.380
N -2.506 -0.424 2.470
O 2.002 0.880 -1.140
O -2.782 0.065 3.561
N -0.881 -0.264 0.684
H 1.207 -0.014 -3.467
SMILES: COC(=O)c1csc([N+](=O)[O-])n1